Bond lengths and angles (computed, gas phase, atoms numbered as in the SMILES, hydrogens last)

O/N=C\[C@]1(F)C[C@H](Cl)CCC[C@H]1Cl:

{"bond": "O1-N2", "length_angstrom": 1.404}
{"bond": "N2=C3", "length_angstrom": 1.272}
{"bond": "C3-C4", "length_angstrom": 1.511}
{"bond": "C4-F5", "length_angstrom": 1.397}
{"bond": "C4-C6", "length_angstrom": 1.537}
{"bond": "C6-C7", "length_angstrom": 1.524}
{"bond": "C7-Cl8", "length_angstrom": 1.807}
{"bond": "C7-C9", "length_angstrom": 1.524}
{"bond": "C9-C10", "length_angstrom": 1.525}
{"bond": "C10-C11", "length_angstrom": 1.529}
{"bond": "C11-C12", "length_angstrom": 1.522}
{"bond": "C12-Cl13", "length_angstrom": 1.797}
{"bond": "C12-C4", "length_angstrom": 1.529}

{"angle": "O1-N2-C3", "value_degrees": 111.7}
{"angle": "N2-C3-C4", "value_degrees": 128.4}
{"angle": "C3-C4-F5", "value_degrees": 104.8}
{"angle": "C3-C4-C6", "value_degrees": 111.1}
{"angle": "C3-C4-C12", "value_degrees": 112.0}
{"angle": "F5-C4-C6", "value_degrees": 108.8}
{"angle": "F5-C4-C12", "value_degrees": 108.7}
{"angle": "C6-C4-C12", "value_degrees": 111.3}
{"angle": "C4-C6-C7", "value_degrees": 114.9}
{"angle": "C6-C7-Cl8", "value_degrees": 105.7}
{"angle": "C6-C7-C9", "value_degrees": 116.6}
{"angle": "Cl8-C7-C9", "value_degrees": 109.6}
{"angle": "C7-C9-C10", "value_degrees": 115.0}
{"angle": "C9-C10-C11", "value_degrees": 113.0}

O/N=C\[C@]1(F)C[C@H](Cl)CCC[C@@H]1Cl:

{"bond": "O1-N2", "length_angstrom": 1.401}
{"bond": "N2=C3", "length_angstrom": 1.272}
{"bond": "C3-C4", "length_angstrom": 1.514}
{"bond": "C4-F5", "length_angstrom": 1.404}
{"bond": "C4-C6", "length_angstrom": 1.526}
{"bond": "C6-C7", "length_angstrom": 1.525}
{"bond": "C7-Cl8", "length_angstrom": 1.801}
{"bond": "C7-C9", "length_angstrom": 1.519}
{"bond": "C9-C10", "length_angstrom": 1.524}
{"bond": "C10-C11", "length_angstrom": 1.528}
{"bond": "C11-C12", "length_angstrom": 1.525}
{"bond": "C12-Cl13", "length_angstrom": 1.794}
{"bond": "C12-C4", "length_angstrom": 1.538}

{"angle": "O1-N2-C3", "value_degrees": 112.4}
{"angle": "N2-C3-C4", "value_degrees": 130.1}
{"angle": "C3-C4-F5", "value_degrees": 103.7}
{"angle": "C3-C4-C6", "value_degrees": 109.4}
{"angle": "C3-C4-C12", "value_degrees": 116.0}
{"angle": "F5-C4-C6", "value_degrees": 106.2}
{"angle": "F5-C4-C12", "value_degrees": 104.8}
{"angle": "C6-C4-C12", "value_degrees": 115.3}
{"angle": "C4-C6-C7", "value_degrees": 115.1}
{"angle": "C6-C7-Cl8", "value_degrees": 107.8}
{"angle": "C6-C7-C9", "value_degrees": 113.7}
{"angle": "Cl8-C7-C9", "value_degrees": 107.8}
{"angle": "C7-C9-C10", "value_degrees": 114.4}
{"angle": "C9-C10-C11", "value_degrees": 116.2}

O/N=C/[C@]1(F)CC[C@H]2CCCN[C@@H]2C1:

{"bond": "O1-N2", "length_angstrom": 1.399}
{"bond": "N2=C3", "length_angstrom": 1.271}
{"bond": "C3-C4", "length_angstrom": 1.499}
{"bond": "C4-F5", "length_angstrom": 1.409}
{"bond": "C4-C6", "length_angstrom": 1.517}
{"bond": "C6-C7", "length_angstrom": 1.524}
{"bond": "C7-C8", "length_angstrom": 1.523}
{"bond": "C8-C9", "length_angstrom": 1.524}
{"bond": "C9-C10", "length_angstrom": 1.525}
{"bond": "C10-C11", "length_angstrom": 1.526}
{"bond": "C11-N12", "length_angstrom": 1.461}
{"bond": "N12-C13", "length_angstrom": 1.459}
{"bond": "C13-C14", "length_angstrom": 1.520}
{"bond": "C14-C4", "length_angstrom": 1.522}
{"bond": "C13-C8", "length_angstrom": 1.530}

{"angle": "O1-N2-C3", "value_degrees": 110.7}
{"angle": "N2-C3-C4", "value_degrees": 120.4}
{"angle": "C3-C4-F5", "value_degrees": 105.2}
{"angle": "C3-C4-C6", "value_degrees": 114.1}
{"angle": "C3-C4-C14", "value_degrees": 110.1}
{"angle": "F5-C4-C6", "value_degrees": 107.6}
{"angle": "F5-C4-C14", "value_degrees": 106.9}
{"angle": "C6-C4-C14", "value_degrees": 112.3}
{"angle": "C4-C6-C7", "value_degrees": 111.2}
{"angle": "C6-C7-C8", "value_degrees": 111.5}
{"angle": "C7-C8-C9", "value_degrees": 112.7}
{"angle": "C7-C8-C13", "value_degrees": 110.0}
{"angle": "C9-C8-C13", "value_degrees": 109.8}
{"angle": "C8-C9-C10", "value_degrees": 111.0}

O/N=C\[C@]1(F)CC[C@H]2CCCN[C@H]2C1:

{"bond": "O1-N2", "length_angstrom": 1.405}
{"bond": "N2=C3", "length_angstrom": 1.274}
{"bond": "C3-C4", "length_angstrom": 1.507}
{"bond": "C4-F5", "length_angstrom": 1.414}
{"bond": "C4-C6", "length_angstrom": 1.521}
{"bond": "C6-C7", "length_angstrom": 1.524}
{"bond": "C7-C8", "length_angstrom": 1.526}
{"bond": "C8-C9", "length_angstrom": 1.530}
{"bond": "C9-C10", "length_angstrom": 1.526}
{"bond": "C10-C11", "length_angstrom": 1.525}
{"bond": "C11-N12", "length_angstrom": 1.458}
{"bond": "N12-C13", "length_angstrom": 1.460}
{"bond": "C13-C14", "length_angstrom": 1.526}
{"bond": "C14-C4", "length_angstrom": 1.523}
{"bond": "C13-C8", "length_angstrom": 1.539}

{"angle": "O1-N2-C3", "value_degrees": 112.5}
{"angle": "N2-C3-C4", "value_degrees": 129.7}
{"angle": "C3-C4-F5", "value_degrees": 104.0}
{"angle": "C3-C4-C6", "value_degrees": 113.1}
{"angle": "C3-C4-C14", "value_degrees": 112.1}
{"angle": "F5-C4-C6", "value_degrees": 106.5}
{"angle": "F5-C4-C14", "value_degrees": 107.8}
{"angle": "C6-C4-C14", "value_degrees": 112.7}
{"angle": "C4-C6-C7", "value_degrees": 110.8}
{"angle": "C6-C7-C8", "value_degrees": 111.2}
{"angle": "C7-C8-C9", "value_degrees": 112.6}
{"angle": "C7-C8-C13", "value_degrees": 111.1}
{"angle": "C9-C8-C13", "value_degrees": 109.8}
{"angle": "C8-C9-C10", "value_degrees": 112.0}

O/N=C/[C@]1(F)CCC[C@H](OC(F)(F)F)C1:

{"bond": "O1-N2", "length_angstrom": 1.395}
{"bond": "N2=C3", "length_angstrom": 1.271}
{"bond": "C3-C4", "length_angstrom": 1.497}
{"bond": "C4-F5", "length_angstrom": 1.409}
{"bond": "C4-C6", "length_angstrom": 1.523}
{"bond": "C6-C7", "length_angstrom": 1.524}
{"bond": "C7-C8", "length_angstrom": 1.525}
{"bond": "C8-C9", "length_angstrom": 1.515}
{"bond": "C9-O10", "length_angstrom": 1.450}
{"bond": "O10-C11", "length_angstrom": 1.333}
{"bond": "C11-F12", "length_angstrom": 1.321}
{"bond": "C11-F13", "length_angstrom": 1.340}
{"bond": "C11-F14", "length_angstrom": 1.342}
{"bond": "C9-C15", "length_angstrom": 1.516}
{"bond": "C15-C4", "length_angstrom": 1.517}

{"angle": "O1-N2-C3", "value_degrees": 110.8}
{"angle": "N2-C3-C4", "value_degrees": 120.1}
{"angle": "C3-C4-F5", "value_degrees": 105.6}
{"angle": "C3-C4-C6", "value_degrees": 110.7}
{"angle": "C3-C4-C15", "value_degrees": 113.6}
{"angle": "F5-C4-C6", "value_degrees": 106.9}
{"angle": "F5-C4-C15", "value_degrees": 107.5}
{"angle": "C6-C4-C15", "value_degrees": 112.0}
{"angle": "C4-C6-C7", "value_degrees": 111.4}
{"angle": "C6-C7-C8", "value_degrees": 111.0}
{"angle": "C7-C8-C9", "value_degrees": 109.9}
{"angle": "C8-C9-O10", "value_degrees": 109.4}
{"angle": "C8-C9-C15", "value_degrees": 112.0}
{"angle": "O10-C9-C15", "value_degrees": 106.3}

O/N=C/[C@]1(F)CCC[C@@H](OC(F)(F)F)C1:

{"bond": "O1-N2", "length_angstrom": 1.394}
{"bond": "N2=C3", "length_angstrom": 1.271}
{"bond": "C3-C4", "length_angstrom": 1.500}
{"bond": "C4-F5", "length_angstrom": 1.403}
{"bond": "C4-C6", "length_angstrom": 1.521}
{"bond": "C6-C7", "length_angstrom": 1.525}
{"bond": "C7-C8", "length_angstrom": 1.525}
{"bond": "C8-C9", "length_angstrom": 1.514}
{"bond": "C9-O10", "length_angstrom": 1.450}
{"bond": "O10-C11", "length_angstrom": 1.333}
{"bond": "C11-F12", "length_angstrom": 1.340}
{"bond": "C11-F13", "length_angstrom": 1.322}
{"bond": "C11-F14", "length_angstrom": 1.341}
{"bond": "C9-C15", "length_angstrom": 1.521}
{"bond": "C15-C4", "length_angstrom": 1.520}

{"angle": "O1-N2-C3", "value_degrees": 111.0}
{"angle": "N2-C3-C4", "value_degrees": 120.5}
{"angle": "C3-C4-F5", "value_degrees": 105.0}
{"angle": "C3-C4-C6", "value_degrees": 110.9}
{"angle": "C3-C4-C15", "value_degrees": 114.6}
{"angle": "F5-C4-C6", "value_degrees": 107.2}
{"angle": "F5-C4-C15", "value_degrees": 107.2}
{"angle": "C6-C4-C15", "value_degrees": 111.4}
{"angle": "C4-C6-C7", "value_degrees": 111.1}
{"angle": "C6-C7-C8", "value_degrees": 110.8}
{"angle": "C7-C8-C9", "value_degrees": 110.3}
{"angle": "C8-C9-O10", "value_degrees": 107.2}
{"angle": "C8-C9-C15", "value_degrees": 112.1}
{"angle": "O10-C9-C15", "value_degrees": 108.2}